**Conformers (calculated, isolated molecules, atoms numbered as in the SMILES, hydrogens last, machine-learned potential, ±0.4 kJ/mol)**

C=CC/C=C/[C@@H]1C[C@H]1CC

| conformer | shape | energy above the lowest (kJ/mol) |
| --- | --- | --- |
| 1 | C1-C2-C3-C4 117°; C2-C3-C4-C5 117°; C4-C5-C6-C7 94°; C7-C8-C9-C10 154° | 0.00 |
| 2 | C1-C2-C3-C4 -9°; C2-C3-C4-C5 115°; C4-C5-C6-C7 94°; C7-C8-C9-C10 154° | 0.44 |
| 3 | C1-C2-C3-C4 118°; C2-C3-C4-C5 117°; C4-C5-C6-C7 35°; C7-C8-C9-C10 154° | 1.98 |
| 4 | C1-C2-C3-C4 -9°; C2-C3-C4-C5 118°; C4-C5-C6-C7 31°; C7-C8-C9-C10 -82° | 2.97 |
| 5 | C1-C2-C3-C4 118°; C2-C3-C4-C5 116°; C4-C5-C6-C7 89°; C7-C8-C9-C10 39° | 6.82 |

C=CC/C=C\[C@@H]1C[C@H]1CC

| conformer | shape | energy above the lowest (kJ/mol) |
| --- | --- | --- |
| 1 | C1-C2-C3-C4 10°; C2-C3-C4-C5 -90°; C4-C5-C6-C7 -148°; C7-C8-C9-C10 152° | 0.00 |
| 2 | C1-C2-C3-C4 121°; C2-C3-C4-C5 -86°; C4-C5-C6-C7 -148°; C7-C8-C9-C10 153° | 2.16 |
| 3 | C1-C2-C3-C4 121°; C2-C3-C4-C5 -89°; C4-C5-C6-C7 -151°; C7-C8-C9-C10 151° | 2.25 |
| 4 | C1-C2-C3-C4 122°; C2-C3-C4-C5 -85°; C4-C5-C6-C7 -149°; C7-C8-C9-C10 -85° | 4.30 |
| 5 | C1-C2-C3-C4 124°; C2-C3-C4-C5 -114°; C4-C5-C6-C7 128°; C7-C8-C9-C10 -84° | 7.71 |

N#CCC[C@@H](Br)CC#N

| conformer | shape | energy above the lowest (kJ/mol) |
| --- | --- | --- |
| 1 | C2-C3-C4-C5 57°; C3-C4-C5-Br6 62°; C4-C5-C7-C8 61° | 0.00 |
| 2 | C2-C3-C4-C5 -52°; C3-C4-C5-Br6 -178°; C4-C5-C7-C8 -49° | 2.50 |
| 3 | C2-C3-C4-C5 -179°; C3-C4-C5-Br6 65°; C4-C5-C7-C8 64° | 3.32 |
| 4 | C2-C3-C4-C5 -66°; C3-C4-C5-Br6 -55°; C4-C5-C7-C8 59° | 5.48 |
| 5 | C2-C3-C4-C5 173°; C3-C4-C5-Br6 -66°; C4-C5-C7-C8 56° | 6.02 |

16
N#CCC[C@@H](Br)CC#N conformer 1, 0.00 kJ/mol
N 2.604 -1.926 -0.706
C 2.262 -1.077 0.000
C 1.771 -0.007 0.869
C 0.467 0.590 0.339
C -0.642 -0.427 0.150
Br -1.121 -1.238 1.860
C -1.916 0.183 -0.429
C -1.662 0.771 -1.746
N -1.424 1.236 -2.778
H 1.625 -0.417 1.868
H 2.534 0.766 0.934
H 0.133 1.369 1.026
H 0.653 1.056 -0.631
H -0.305 -1.258 -0.466
H -2.686 -0.579 -0.525
H -2.295 0.959 0.236

16
N#CCC[C@@H](Br)CC#N conformer 2, 2.50 kJ/mol
N 3.146 0.092 -0.427
C 2.151 -0.473 -0.587
C 0.852 -1.126 -0.760
C -0.257 -0.116 -1.083
C -0.322 1.031 -0.087
Br -1.808 2.189 -0.581
C -0.472 0.596 1.369
C -1.538 -0.389 1.549
N -2.355 -1.200 1.648
H 0.930 -1.853 -1.566
H 0.623 -1.681 0.150
H -0.099 0.299 -2.076
H -1.210 -0.644 -1.090
H 0.560 1.661 -0.164
H 0.467 0.153 1.707
H -0.669 1.461 1.999

16
N#CCC[C@@H](Br)CC#N conformer 3, 3.32 kJ/mol
N 2.323 2.504 2.088
C 2.046 1.751 1.256
C 1.671 0.787 0.223
C 0.253 0.264 0.442
C -0.159 -0.762 -0.595
Br 0.934 -2.372 -0.432
C -1.619 -1.189 -0.455
C -2.511 -0.057 -0.712
N -3.178 0.863 -0.923
H 2.386 -0.035 0.243
H 1.754 1.273 -0.749
H 0.167 -0.171 1.438
H -0.450 1.099 0.386
H 0.031 -0.400 -1.603
H -1.800 -1.568 0.551
H -1.849 -1.987 -1.158

16
N#CCC[C@@H](Br)CC#N conformer 4, 5.48 kJ/mol
N -2.127 1.824 -0.515
C -0.983 1.699 -0.627
C 0.464 1.523 -0.752
C 0.924 0.066 -0.682
C 0.719 -0.664 0.638
Br 1.541 0.319 2.112
C -0.731 -0.966 1.024
C -1.358 -1.785 -0.014
N -1.794 -2.439 -0.862
H 0.947 2.110 0.029
H 0.765 1.942 -1.711
H 0.423 -0.516 -1.458
H 1.990 0.054 -0.907
H 1.275 -1.597 0.603
H -0.747 -1.515 1.964
H -1.309 -0.054 1.158

COC[C@@H](O)/C=C/C(C)C

| conformer | shape | energy above the lowest (kJ/mol) |
| --- | --- | --- |
| 1 | C1-O2-C3-C4 -175°; O2-C3-C4-O5 59°; C3-C4-O5-H17 -47°; C3-C4-C6-C7 -118°; C6-C7-C8-C9 118°; hydrogen bond O5-H···O2 2.25 Å | 0.00 |
| 2 | C1-O2-C3-C4 -175°; O2-C3-C4-O5 60°; C3-C4-O5-H17 -47°; C3-C4-C6-C7 -118°; C6-C7-C8-C9 -2°; hydrogen bond O5-H···O2 2.26 Å | 1.05 |
| 3 | C1-O2-C3-C4 78°; O2-C3-C4-O5 49°; C3-C4-O5-H17 -33°; C3-C4-C6-C7 114°; C6-C7-C8-C9 120°; hydrogen bond O5-H···O2 2.16 Å | 4.20 |
| 4 | C1-O2-C3-C4 176°; O2-C3-C4-O5 -59°; C3-C4-O5-H17 47°; C3-C4-C6-C7 116°; C6-C7-C8-C9 121°; hydrogen bond O5-H···O2 2.25 Å | 5.58 |
| 5 | C1-O2-C3-C4 178°; O2-C3-C4-O5 -58°; C3-C4-O5-H17 46°; C3-C4-C6-C7 121°; C6-C7-C8-C9 3°; hydrogen bond O5-H···O2 2.24 Å | 5.69 |

O/N=C(/F)[C@@H]1CC[C@@H]1NO

| conformer | shape | energy above the lowest (kJ/mol) |
| --- | --- | --- |
| 1 | H11-O1-N2-C3 171°; N2-C3-C5-C6 -170°; C7-C8-N9-O10 172°; C8-N9-O10-H19 92°; hydrogen bond O10-H···O1 2.12 Å | 0.00 |
| 2 | H11-O1-N2-C3 175°; N2-C3-C5-C6 168°; C7-C8-N9-O10 -58°; C8-N9-O10-H19 125° | 0.08 |
| 3 | H11-O1-N2-C3 178°; N2-C3-C5-C6 165°; C7-C8-N9-O10 80°; C8-N9-O10-H19 -126° | 1.24 |
| 4 | H11-O1-N2-C3 179°; N2-C3-C5-C6 -168°; C7-C8-N9-O10 -35°; C8-N9-O10-H19 -120° | 6.49 |
| 5 | H11-O1-N2-C3 -178°; N2-C3-C5-C6 43°; C7-C8-N9-O10 -168°; C8-N9-O10-H19 -123°; hydrogen bond N9-H···O1 2.24 Å | 6.51 |

19
O/N=C(/F)[C@@H]1CC[C@@H]1NO conformer 1, 0.00 kJ/mol
O -1.429 -1.845 -1.376
N -0.146 -1.558 -1.894
C 0.268 -0.451 -1.435
F 1.501 -0.127 -1.827
C -0.412 0.513 -0.530
C 0.318 1.872 -0.391
C 1.031 1.332 0.869
C -0.070 0.264 0.972
N 0.353 -1.073 1.310
O -0.831 -1.858 1.535
H -1.679 -2.612 -1.896
H -1.470 0.521 -0.774
H -0.395 2.656 -0.147
H 0.938 2.190 -1.223
H 1.160 2.002 1.715
H 1.983 0.871 0.613
H -0.909 0.596 1.590
H 0.787 -1.059 2.226
H -1.000 -2.232 0.663

19
O/N=C(/F)[C@@H]1CC[C@@H]1NO conformer 2, 0.08 kJ/mol
O -1.193 1.984 -1.350
N -1.417 0.738 -1.985
C -0.528 -0.083 -1.604
F -0.616 -1.297 -2.137
C 0.592 0.153 -0.661
C 1.392 -1.050 -0.122
C 1.309 -0.442 1.297
C 0.236 0.554 0.813
N -1.098 0.273 1.291
O -1.452 -1.059 0.869
H -1.863 2.532 -1.764
H 1.234 0.924 -1.088
H 2.385 -1.187 -0.544
H 0.829 -1.974 -0.205
H 2.224 0.063 1.600
H 0.990 -1.111 2.092
H 0.411 1.603 1.040
H -1.738 0.861 0.764
H -1.697 -1.482 1.694

19
O/N=C(/F)[C@@H]1CC[C@@H]1NO conformer 3, 1.24 kJ/mol
O -2.321 -1.205 0.614
N -2.402 0.115 1.108
C -1.230 0.577 1.250
F -1.167 1.822 1.715
C 0.073 -0.083 0.978
C 1.345 0.786 0.888
C 1.805 -0.095 -0.295
C 0.359 -0.594 -0.461
N -0.371 0.231 -1.407
O 0.015 -0.211 -2.721
H -3.246 -1.457 0.580
H 0.196 -0.912 1.677
H 1.107 1.798 0.572
H 1.977 0.821 1.771
H 2.465 -0.899 0.025
H 2.233 0.401 -1.160
H 0.210 -1.658 -0.642
H -1.349 -0.040 -1.349
H 0.300 0.603 -3.141

19
O/N=C(/F)[C@@H]1CC[C@@H]1NO conformer 4, 6.49 kJ/mol
O 0.359 1.135 2.720
N -0.821 0.397 2.523
C -1.039 0.261 1.282
F -2.133 -0.446 0.984
C -0.232 0.755 0.142
C -0.798 0.722 -1.293
C 0.572 0.206 -1.791
C 0.966 -0.124 -0.328
N 0.895 -1.506 0.100
O -0.217 -2.140 -0.557
H 0.401 1.184 3.676
H 0.143 1.741 0.410
H -1.143 1.673 -1.689
H -1.573 -0.030 -1.405
H 1.196 0.996 -2.205
H 0.550 -0.639 -2.474
H 1.940 0.231 0.008
H 1.698 -1.993 -0.282
H -0.764 -2.423 0.180

O/N=C(/F)[C@@H]1CC[C@H]1NO

| conformer | shape | energy above the lowest (kJ/mol) |
| --- | --- | --- |
| 1 | H11-O1-N2-C3 -178°; N2-C3-C5-C6 -124°; C7-C8-N9-O10 166°; C8-N9-O10-H19 123° | 0.00 |
| 2 | H11-O1-N2-C3 177°; N2-C3-C5-C6 179°; C7-C8-N9-O10 -84°; C8-N9-O10-H19 124° | 0.66 |
| 3 | H11-O1-N2-C3 -180°; N2-C3-C5-C6 -129°; C7-C8-N9-O10 -64°; C8-N9-O10-H19 -124° | 2.12 |
| 4 | H11-O1-N2-C3 180°; N2-C3-C5-C6 54°; C7-C8-N9-O10 41°; C8-N9-O10-H19 127° | 4.23 |

19
O/N=C(/F)[C@@H]1CC[C@H]1NO conformer 1, 0.00 kJ/mol
O 2.955 -0.681 0.021
N 2.645 0.516 -0.645
C 1.392 0.639 -0.781
F 1.007 1.750 -1.421
C 0.280 -0.238 -0.368
C -0.721 -0.725 -1.448
C -1.849 -0.577 -0.404
C -0.939 0.394 0.360
N -1.035 0.358 1.796
O 0.096 1.083 2.311
H 3.910 -0.624 0.086
H 0.676 -1.073 0.207
H -0.819 0.011 -2.244
H -0.542 -1.706 -1.877
H -1.981 -1.502 0.160
H -2.819 -0.213 -0.730
H -1.083 1.420 0.025
H -0.859 -0.594 2.102
H -0.315 1.762 2.850

19
O/N=C(/F)[C@@H]1CC[C@H]1NO conformer 2, 0.66 kJ/mol
O 0.437 -1.606 -2.132
N 1.330 -2.125 -1.172
C 1.477 -1.285 -0.234
F 2.294 -1.676 0.743
C 0.850 0.050 -0.071
C 1.170 0.899 1.179
C -0.313 1.336 1.204
C -0.644 0.114 0.333
N -1.548 0.320 -0.776
O -2.883 0.226 -0.242
H 0.446 -2.296 -2.799
H 0.980 0.620 -0.991
H 1.928 1.668 1.070
H 1.419 0.267 2.027
H -0.474 2.247 0.631
H -0.801 1.413 2.170
H -0.930 -0.749 0.943
H -1.470 -0.487 -1.388
H -3.268 1.066 -0.495

19
O/N=C(/F)[C@@H]1CC[C@H]1NO conformer 3, 2.12 kJ/mol
O 0.626 2.122 2.275
N 1.727 1.300 1.988
C 1.389 0.345 1.229
F 2.384 -0.489 0.907
C 0.082 -0.008 0.639
C -0.454 -1.454 0.801
C -1.017 -1.356 -0.634
C 0.001 -0.222 -0.887
N -0.340 0.960 -1.639
O -0.642 0.536 -2.980
H 1.023 2.788 2.840
H -0.660 0.719 0.962
H 0.366 -2.166 0.861
H -1.149 -1.626 1.618
H -0.968 -2.235 -1.268
H -2.033 -0.961 -0.636
H 0.937 -0.622 -1.273
H -1.232 1.305 -1.296
H -0.040 1.065 -3.507

19
O/N=C(/F)[C@@H]1CC[C@H]1NO conformer 4, 4.23 kJ/mol
O 2.338 -0.462 1.141
N 2.672 -0.524 -0.224
C 1.700 -0.144 -0.945
F 1.958 -0.180 -2.258
C 0.338 0.333 -0.600
C 0.131 1.515 0.384
C -1.138 0.800 0.900
C -0.571 -0.514 0.314
N -1.403 -1.499 -0.340
O -2.356 -0.818 -1.175
H 3.148 -0.774 1.550
H -0.195 0.533 -1.527
H 0.010 2.495 -0.069
H 0.914 1.546 1.135
H -1.334 0.826 1.969
H -2.023 1.112 0.351
H 0.018 -1.053 1.053
H -1.981 -1.945 0.365
H -2.227 -1.247 -2.023